Calculated tautomeric equilibria (gas phase, 298.15 K, machine-learned potential, ±0.3 kcal/mol)

| tautomer A | tautomer B | ΔH (A to B) (kcal/mol) | ΔG (A to B) (kcal/mol) |
| --- | --- | --- | --- |
| O=NCCCO | OCCC=NO | -16.9 | -16.2 |